## Computed conformers (isolated molecules, atoms numbered as in the SMILES, hydrogens last, ±0.1 kcal/mol)

### N#CCCNC(=O)CCc1ccccc1

conformer,shape,ΔE (kcal/mol)
1,C2-C3-C4-N5 63°; C3-C4-N5-C6 71°; C4-N5-C6-O7 1°; N5-C6-C8-C9 62°; C6-C8-C9-C10 -72°,0.00
2,C2-C3-C4-N5 62°; C3-C4-N5-C6 76°; C4-N5-C6-O7 -1°; N5-C6-C8-C9 -119°; C6-C8-C9-C10 63°,0.26
3,C2-C3-C4-N5 61°; C3-C4-N5-C6 76°; C4-N5-C6-O7 0°; N5-C6-C8-C9 -121°; C6-C8-C9-C10 62°,0.26
4,C2-C3-C4-N5 -176°; C3-C4-N5-C6 -72°; C4-N5-C6-O7 -6°; N5-C6-C8-C9 -113°; C6-C8-C9-C10 58°,0.40
5,C2-C3-C4-N5 67°; C3-C4-N5-C6 80°; C4-N5-C6-O7 6°; N5-C6-C8-C9 63°; C6-C8-C9-C10 51°,1.13

### N#CCNC(=O)CBr

conformer,shape,ΔE (kcal/mol)
1,C2-C3-N4-C5 -108°; C3-N4-C5-O6 -3°; N4-C5-C7-Br8 4°,0.00
2,C2-C3-N4-C5 74°; C3-N4-C5-O6 -170°; N4-C5-C7-Br8 72°,4.29
3,C2-C3-N4-C5 101°; C3-N4-C5-O6 -172°; N4-C5-C7-Br8 -74°,5.51

13
N#CCNC(=O)CBr conformer 1, 0.00 kcal/mol
N 0.3753 -3.3908 -0.8923
C -0.1572 -2.5250 -0.3427
C -0.8511 -1.4134 0.3238
N -0.4480 -0.1324 -0.2003
C 0.3332 0.6909 0.5358
O 0.6927 0.4466 1.6714
C 0.7896 1.9947 -0.0874
Br 0.0898 2.4115 -1.8482
H -1.9243 -1.5552 0.2120
H -0.6038 -1.4214 1.3837
H -0.6670 0.1199 -1.1490
H 0.5005 2.8063 0.5704
H 1.8703 1.9684 -0.1772

13
N#CCNC(=O)CBr conformer 2, 4.29 kcal/mol
N 2.8251 0.5131 0.8570
C 1.7297 0.8498 0.7066
C 0.3218 1.2388 0.5025
N -0.2176 0.7890 -0.7566
C -0.5622 -0.4981 -1.0652
O -0.8424 -0.8269 -2.1973
C -0.5880 -1.4993 0.0682
Br -2.1079 -1.1731 1.2356
H -0.2705 0.8485 1.3288
H 0.2522 2.3230 0.5447
H -0.1147 1.3868 -1.5597
H 0.3009 -1.4669 0.6918
H -0.7264 -2.4846 -0.3562

13
N#CCNC(=O)CBr conformer 3, 5.51 kcal/mol
N 0.8073 2.7617 -1.5388
C 0.9639 1.7254 -1.0519
C 1.2040 0.4263 -0.3998
N 0.5076 0.2915 0.8552
C -0.6503 -0.3936 1.0990
O -1.2092 -0.3200 2.1727
C -1.1868 -1.2974 0.0116
Br -1.9562 -0.2546 -1.4345
H 0.8993 -0.3603 -1.0833
H 2.2767 0.3240 -0.2397
H 0.7598 0.9224 1.5991
H -1.9877 -1.8868 0.4376
H -0.4284 -1.9386 -0.4272

### N#CCNC(=O)CC(F)F

conformer,shape,ΔE (kcal/mol)
1,C2-C3-N4-C5 116°; C3-N4-C5-O6 2°; N4-C5-C7-C8 -125°; C5-C7-C8-F9 -175°,0.00
2,C2-C3-N4-C5 131°; C3-N4-C5-O6 -1°; N4-C5-C7-C8 -120°; C5-C7-C8-F9 -176°,0.04
3,C2-C3-N4-C5 84°; C3-N4-C5-O6 9°; N4-C5-C7-C8 73°; C5-C7-C8-F9 -69°,0.30
4,C2-C3-N4-C5 -103°; C3-N4-C5-O6 -2°; N4-C5-C7-C8 41°; C5-C7-C8-F9 -67°,0.61

16
N#CCNC(=O)CC(F)F conformer 1, 0.00 kcal/mol
N -0.7233 2.1034 -3.6492
C -0.9746 1.3092 -2.8482
C -1.2682 0.2748 -1.8472
N -0.1340 0.0157 -0.9947
C -0.1880 0.2795 0.3386
O -1.1811 0.7142 0.8884
C 1.0790 -0.0102 1.1119
C 0.7700 -0.9375 2.2591
F 1.8828 -1.1108 3.0147
F 0.4243 -2.1592 1.7697
H -2.0782 0.6122 -1.2032
H -1.5878 -0.6294 -2.3626
H 0.7118 -0.3472 -1.3939
H 1.4443 0.9311 1.5191
H 1.8612 -0.4618 0.5037
H -0.0380 -0.5840 2.8941

16
N#CCNC(=O)CC(F)F conformer 2, 0.04 kcal/mol
N 3.7727 0.3801 2.0875
C 3.0970 0.2447 1.1600
C 2.2305 0.0326 -0.0045
N 0.8620 -0.1927 0.3951
C -0.1529 0.5009 -0.1844
O 0.0257 1.3457 -1.0407
C -1.5425 0.1510 0.2993
C -2.3668 -0.3445 -0.8613
F -3.6388 -0.5717 -0.4519
F -1.8659 -1.5349 -1.2918
H 2.2356 0.9187 -0.6364
H 2.6233 -0.8017 -0.5856
H 0.6538 -0.9178 1.0568
H -1.5494 -0.6114 1.0768
H -2.0011 1.0592 0.6853
H -2.3833 0.3418 -1.7041

16
N#CCNC(=O)CC(F)F conformer 3, 0.30 kcal/mol
N -2.3392 1.5598 -2.1407
C -1.8270 1.7103 -1.1158
C -1.1886 1.8650 0.2023
N -0.4998 0.6691 0.6253
C 0.7747 0.4437 0.1867
O 1.4159 1.2816 -0.4133
C 1.3380 -0.9233 0.5209
C 0.7164 -2.0140 -0.3149
F -0.5939 -2.1779 0.0404
F 1.3398 -3.1877 -0.0623
H -0.4620 2.6712 0.1437
H -1.9500 2.1278 0.9323
H -1.0506 -0.1272 0.8978
H 2.4040 -0.8937 0.3162
H 1.1748 -1.1756 1.5685
H 0.7473 -1.8290 -1.3872

16
N#CCNC(=O)CC(F)F conformer 4, 0.61 kcal/mol
N -1.7170 0.7398 -3.5411
C -1.7425 0.2520 -2.4939
C -1.7782 -0.3370 -1.1458
N -0.6548 0.0732 -0.3419
C 0.3873 -0.7747 -0.1310
O 0.4163 -1.9053 -0.5733
C 1.5573 -0.2212 0.6669
C 1.2204 0.6371 1.8568
F 0.6347 1.8119 1.4627
F 0.3316 0.0111 2.6648
H -2.7131 -0.0529 -0.6672
H -1.7424 -1.4207 -1.2335
H -0.6170 1.0091 0.0206
H 2.1295 -1.0795 1.0098
H 2.1930 0.3592 -0.0030
H 2.0948 0.8978 2.4491